Reaction enthalpies from bond strengths, calculated (gas phase, 298.15 K, bond dissociation enthalpies in kJ/mol, machine-learned potential, ±1.8 kJ/mol)

CC=CCSC + hydrogen peroxide, OO -> CC=C(O)CSC + water, O
Broken: C-H in CC=CCSC 460, O-O in hydrogen peroxide, OO 210
Formed: C-O in CC=C(O)CSC 467, H-O in water, O 496
ΔH = 670 - 963 = -293 kJ/mol

CC=CCl + hydrogen, [H][H] -> vinyl chloride, C=CCl + methane, C
Broken: C-C in CC=CCl 432, H-H in hydrogen, [H][H] 435
Formed: C-H in vinyl chloride, C=CCl 469, C-H in methane, C 438
ΔH = 867 - 907 = -40 kJ/mol